Heats of reaction (calculated, isolated molecules, 298.15 K, machine-learned potential, ±0.6 kcal/mol)

| reaction | type | ΔH (kcal/mol) | ΔG (kcal/mol) |
| --- | --- | --- | --- |
| ONC1CCNS1 + chlorine, ClCl → ONC1CC(Cl)NS1 + hydrogen chloride, Cl | chlorination of a saturated carbon | -30.1 | -29.3 |
| ONC1CCOC1 + chlorine, ClCl → ONC1COC(Cl)C1 + hydrogen chloride, Cl | chlorination of a saturated carbon | -34.0 | -33.4 |
| ONC1CCON1 + chlorine, ClCl → ONC1NOCC1Cl + hydrogen chloride, Cl | chlorination of a saturated carbon | -27.9 | -27.3 |
| ONC1CCSCO1 + chlorine, ClCl → ONC1CC(Cl)SCO1 + hydrogen chloride, Cl | chlorination of a saturated carbon | -27.2 | -26.8 |
| ONC1CNCN1 + chlorine, ClCl → ONC1CNC(Cl)N1 + hydrogen chloride, Cl | chlorination of a saturated carbon | -35.5 | -35.6 |
| ONC1CNCOC1 + chlorine, ClCl → ONC1CNC(Cl)OC1 + hydrogen chloride, Cl | chlorination of a saturated carbon | -39.6 | -38.9 |
| ONC1COC1 + chlorine, ClCl → ONC1COC1Cl + hydrogen chloride, Cl | chlorination of a saturated carbon | -34.2 | -33.6 |
| ONC1CSC(F)C1 + chlorine, ClCl → ONC1(Cl)CSC(F)C1 + hydrogen chloride, Cl | chlorination of a saturated carbon | -30.7 | -29.8 |